**Computed geometry and vibrations (isolated molecules, Å, at the energy minimum)**

N#CC/C=C/C(=O)Cc1ccccc1, C12H11NO

Frequencies (harmonic, cm-1): 20, 27, 34, 79, 94, 138, 182, 205, 236, 310, 355, 358, 406, 410, 473, 519, 595, 628, 650, 683, 713, 766, 790, 853, 861, 871, 926, 939, 950, 967, 990, 1008, 1012, 1019, 1039, 1050, 1095, 1128, 1174, 1201, 1219, 1227, 1242, 1297, 1305, 1333, 1341, 1365, 1376, 1466, 1476, 1489, 1532, 1633, 1652, 1693, 1758, 2303, 3052, 3053, 3089, 3122, 3173, 3173, 3174, 3176, 3189, 3198, 3210
Zero-point energy: 124.5 kcal/mol
Entropy at 298.15 K (vibrations below 60 cm^-1 counted as 60): 480.4 J/(mol K)
Rotational constants (GHz): 0.942, 0.427, 0.338

25
N#CC/C=C/C(=O)Cc1ccccc1
H -0.116 2.453 -0.244
C -0.909 -0.280 -2.117
C -1.910 -1.237 -2.226
C 1.429 1.030 -0.637
H -3.767 -1.968 -1.430
H 0.296 2.240 -1.957
C 2.727 -0.828 2.508
C 1.470 0.431 0.726
H 3.599 -0.408 3.011
C -2.988 -1.224 -1.345
C 1.561 -0.650 3.372
C 2.563 -0.198 1.156
H -2.111 1.463 0.524
C -0.975 0.704 -1.129
C -3.057 -0.251 -0.355
H -0.068 -0.293 -2.799
H 0.591 0.526 1.354
H -3.890 -0.235 0.333
H 3.412 -0.273 0.487
N 0.629 -0.492 4.036
O 2.363 0.949 -1.407
C -2.053 0.707 -0.248
C 0.135 1.722 -1.014
H 2.919 -1.897 2.399
H -1.850 -1.992 -2.997

N[C@H](O)C(=O)Cc1ccc(Cl)cc1, C9H10ClNO2

Frequencies (harmonic, cm-1): 17, 29, 47, 66, 132, 201, 268, 282, 318, 352, 362, 387, 415, 435, 449, 494, 522, 573, 642, 670, 690, 742, 793, 837, 845, 871, 880, 946, 967, 985, 1037, 1079, 1120, 1121, 1136, 1159, 1190, 1198, 1223, 1250, 1290, 1309, 1320, 1341, 1398, 1440, 1470, 1480, 1531, 1622, 1645, 1675, 1766, 3047, 3073, 3135, 3180, 3186, 3212, 3213, 3500, 3588, 3707
Zero-point energy: 112.7 kcal/mol
Entropy at 298.15 K (vibrations below 60 cm^-1 counted as 60): 467.9 J/(mol K)
Rotational constants (GHz): 1.540, 0.315, 0.301

23
N[C@H](O)C(=O)Cc1ccc(Cl)cc1
H -0.457 -1.317 1.629
H 3.107 0.613 -1.812
C -2.750 0.689 -0.748
C -1.102 -0.753 0.969
H -2.628 -2.272 0.902
C -0.703 0.509 0.533
H -3.398 1.240 -1.412
H 1.003 0.559 1.821
C -1.536 1.219 -0.331
H 3.436 -0.762 0.822
O 2.961 -0.333 -1.671
C -2.314 -1.297 0.560
C -3.129 -0.568 -0.295
O 2.123 1.939 -0.711
C 0.624 1.095 0.952
H 2.729 -2.114 0.270
H -1.235 2.198 -0.679
H 1.153 -0.951 -0.953
H 0.525 2.153 1.190
C 1.638 0.974 -0.160
Cl -4.644 -1.235 -0.802
N 2.548 -1.155 0.536
C 2.051 -0.431 -0.610

N#C[C@H]1CC(=O)N(Br)C1, C5H5BrN2O

Frequencies (harmonic, cm-1): 75, 110, 140, 172, 203, 260, 309, 452, 515, 533, 596, 610, 724, 867, 929, 948, 1042, 1066, 1104, 1174, 1186, 1237, 1248, 1279, 1324, 1361, 1402, 1475, 1536, 1808, 2298, 3040, 3075, 3088, 3132, 3154
Zero-point energy: 62.1 kcal/mol
Entropy at 298.15 K (vibrations below 60 cm^-1 counted as 60): 392.0 J/(mol K)
Rotational constants (GHz): 2.568, 0.616, 0.511

14
N#C[C@H]1CC(=O)N(Br)C1
H -1.057 1.926 -0.052
N -0.683 -1.085 0.761
C 0.681 -0.912 0.293
H 0.908 1.085 1.056
H 1.394 -1.253 1.038
H 0.858 -1.442 -0.646
C 0.716 0.614 0.093
O -2.767 -0.218 0.278
C 1.753 1.033 -0.842
H -0.808 0.872 -1.447
N 2.570 1.354 -1.594
C -0.711 0.945 -0.364
C -1.566 -0.154 0.247
Br -1.288 -2.767 1.179